Reaction energies, calculated (isolated molecules, 298.15 K, machine-learned potential, ±3 kJ/mol)

reaction: heat of reaction (kJ/mol)
- c1scc2c1CCN2 + O[N+](=O)[O-] ⇌ O=[N+]([O-])c1scc2c1CCN2 + O: -118
- c1scc2c1COCN2 + ClCl ⇌ ClC1OCNc2cscc21 + Cl: -140
- c1snc2c1CCC2 + ClCl ⇌ ClC1CCc2csnc21 + Cl: -122
- c1snc2c1COCC2 + ClCl ⇌ ClC1OCCc2nscc21 + Cl: -140